Isomers of C2H7NOSSi (computed, isolated molecules, 298.15 K, machine-learned potential, ±1.2 kJ/mol)

isomer: ΔH relative to the lowest isomer listed (kJ/mol)
O=N[C@@H]([SiH3])CS: 9.2
O=N[C@@H](S)C[SiH3]: 0.0